**Reaction energies (computed, gas phase, 298.15 K, ±0.5 kcal/mol)**

reaction: type, heat of reaction (kcal/mol), ΔG (kcal/mol)
OCCC=CCBr + Cl → OCCCC(Cl)CBr: addition of hydrogen chloride to the C=C bond, -14.1, -3.5
CC(C)(N)O + ClCl → CC(N)(O)CCl + Cl: chlorination of a saturated carbon, -29.9, -29.1
FC(F)c1ccon1 + O[N+](=O)[O-] → O=[N+]([O-])c1cc(C(F)F)no1 + O: nitration of the aromatic ring with nitric acid, -19.0, -17.8